**Computed reaction thermochemistry (gas phase, 298.15 K, ±2 to 5 kJ/mol)**

{"reaction": "CN(C)C1CCN(S)C1Cl + Cl = CN(C)C1CCN(S)C1 + ClCl", "type": "reverse of the chlorination of a saturated carbon", "reaction_enthalpy_kj_per_mol": 145, "delta_g_kj_per_mol": 143}
{"reaction": "CC1CCCC(C#N)O1 + FC(F)F = N#CC1CCCC(C(F)(F)F)O1 + C", "type": "reverse of the exchange of groups with methane", "reaction_enthalpy_kj_per_mol": -16, "delta_g_kj_per_mol": -8}
{"reaction": "NC(=O)C1NCCCCC1CCC1CCc2nc([N+](=O)[O-])ccc21 + O = NC(=O)C1NCCCCC1CCC1CCc2ncccc21 + O[N+](=O)[O-]", "type": "reverse of the nitration of the aromatic ring with nitric acid", "reaction_enthalpy_kj_per_mol": 130, "delta_g_kj_per_mol": 121}
{"reaction": "CP(=O)(CCl)C1CCCC1 + Cl = CP(C)(=O)C1CCCC1 + ClCl", "type": "reverse of the chlorination of a saturated carbon", "reaction_enthalpy_kj_per_mol": 106, "delta_g_kj_per_mol": 104}
{"reaction": "CC1OCCC(Cl)O1 + Cl = CC1OCCCO1 + ClCl", "type": "reverse of the chlorination of a saturated carbon", "reaction_enthalpy_kj_per_mol": 140, "delta_g_kj_per_mol": 138}
{"reaction": "NC(=O)CCN=C=O = N#CCCN=C=O + O", "type": "reverse of the addition of water to the C≡N bond", "reaction_enthalpy_kj_per_mol": 77, "delta_g_kj_per_mol": 35}
{"reaction": "CNc1c(C)cc(C=O)c(P(C)C)c1S(=O)(=O)C1CCNC1Cl + Cl = CNc1c(C)cc(C=O)c(P(C)C)c1S(=O)(=O)C1CCNC1 + ClCl", "type": "reverse of the chlorination of a saturated carbon", "reaction_enthalpy_kj_per_mol": 136, "delta_g_kj_per_mol": 134}
{"reaction": "Cc1cc(N)no1 + NC=O = NC(=O)c1cc(N)no1 + C", "type": "reverse of the exchange of groups with methane", "reaction_enthalpy_kj_per_mol": -25, "delta_g_kj_per_mol": -14}